# Bond dissociation enthalpy by substituent (calculated, gas phase, 298.15 K, ±0.5 kcal/mol)

| substituent | molecule | product | bond dissociation enthalpy (kcal/mol) |
| --- | --- | --- | --- |
| aminomethyl | CC(=O)C(C)CCCN | CC(=O)[CH]CCCN + [CH3] | 80.9 |
| carbamoyl | CC(=O)C(C)CCC(N)=O | CC(=O)[CH]CCC(N)=O + [CH3] | 80.9 |
| acetyl | CC(=O)CCC(C)C(C)=O | CC(=O)[CH]CCC(C)=O + [CH3] | 80.9 |
| vinyl | C=CCCC(C)C(C)=O | C=CCC[CH]C(C)=O + [CH3] | 81.1 |
| methoxy | COCCC(C)C(C)=O | COCC[CH]C(C)=O + [CH3] | 81.3 |
| trifluoromethyl | CC(=O)C(C)CCC(F)(F)F | CC(=O)[CH]CCC(F)(F)F + [CH3] | 81.6 |
| amino | CC(=O)C(C)CCN | CC(=O)[CH]CCN + [CH3] | 81.9 |
| cyano | CC(=O)C(C)CCC#N | CC(=O)[CH]CCC#N + [CH3] | 82.1 |

| substituent | molecule | product | bond dissociation enthalpy (kcal/mol) |
| --- | --- | --- | --- |
| dimethylamino | CN(C)CC(=O)CCN | CN(C)C[C]=O + [CH2]CN | 83.3 |
| bromo | NCCC(=O)CBr | [CH2]CN + O=[C]CBr | 85.0 |
| methyl | CCC(=O)CCN | CC[C]=O + [CH2]CN | 85.5 |
| methylthio | CSCC(=O)CCN | CSC[C]=O + [CH2]CN | 86.4 |
| acetyl | CC(=O)CC(=O)CCN | CC(=O)C[C]=O + [CH2]CN | 86.4 |
| carboxy | NCCC(=O)CC(=O)O | [CH2]CN + O=[C]CC(=O)O | 87.1 |
| nitro | NCCC(=O)C[N+](=O)[O-] | [CH2]CN + O=[C]C[N+](=O)[O-] | 87.8 |
| cyano | N#CCC(=O)CCN | N#CC[C]=O + [CH2]CN | 88.3 |

| substituent | molecule | product | bond dissociation enthalpy (kcal/mol) |
| --- | --- | --- | --- |
| 2-thienyl | FC(F)(F)c1ccc(CC(Br)c2cccs2)cc1 | [CH2]c1ccc(C(F)(F)F)cc1 + Br[CH]c1cccs1 | 64.7 |
| formyl | O=CC(Br)Cc1ccc(C(F)(F)F)cc1 | O=C[CH]Br + [CH2]c1ccc(C(F)(F)F)cc1 | 69.5 |
| mercapto | FC(F)(F)c1ccc(CC(S)Br)cc1 | [CH2]c1ccc(C(F)(F)F)cc1 + S[CH]Br | 72.1 |
| carbamoyl | NC(=O)C(Br)Cc1ccc(C(F)(F)F)cc1 | NC(=O)[CH]Br + [CH2]c1ccc(C(F)(F)F)cc1 | 73.1 |
| nitro | O=[N+]([O-])C(Br)Cc1ccc(C(F)(F)F)cc1 | O=[N+]([O-])[CH]Br + [CH2]c1ccc(C(F)(F)F)cc1 | 75.7 |
| bromo | FC(F)(F)c1ccc(CC(Br)Br)cc1 | [CH2]c1ccc(C(F)(F)F)cc1 + Br[CH]Br | 76.4 |
| H | FC(F)(F)c1ccc(CCBr)cc1 | [CH2]c1ccc(C(F)(F)F)cc1 + [CH2]Br | 77.6 |
| acetoxy | CC(=O)OC(Br)Cc1ccc(C(F)(F)F)cc1 | CC(=O)O[CH]Br + [CH2]c1ccc(C(F)(F)F)cc1 | 80.0 |